Effects of one substituent (calculated, isolated molecules, 298.15 K, ±0.02 eV)

**Bond dissociation enthalpy**

substituent: molecule, product, bond dissociation enthalpy (eV)
carboxy: C#CCC(=O)N(C)CC(=O)O, C#C[CH]C(=O)N(C)CC(=O)O + [H], 3.779
acetamido: C#CCC(=O)N(C)CNC(C)=O, C#C[CH]C(=O)N(C)CNC(C)=O + [H], 3.786
dimethylamino: C#CCC(=O)N(C)CN(C)C, C#C[CH]C(=O)N(C)CN(C)C + [H], 3.794
hydroxy: C#CCC(=O)N(C)CO, C#C[CH]C(=O)N(C)CO + [H], 3.797
tert-butyl: C#CCC(=O)N(C)CC(C)(C)C, C#C[CH]C(=O)N(C)CC(C)(C)C + [H], 3.800
cyano: C#CCC(=O)N(C)CC#N, C#C[CH]C(=O)N(C)CC#N + [H], 3.805
isopropyl: C#CCC(=O)N(C)CC(C)C, C#C[CH]C(=O)N(C)CC(C)C + [H], 3.809
fluoro: C#CCC(=O)N(C)CF, C#C[CH]C(=O)N(C)CF + [H], 3.822

vinyl: C#Cc1c[nH]c(C=C)n1, C#Cc1[c][nH]c(C=C)n1 + [H], 5.242
isopropyl: C#Cc1c[nH]c(C(C)C)n1, C#Cc1[c][nH]c(C(C)C)n1 + [H], 5.246
hydroxymethyl: C#Cc1c[nH]c(CO)n1, C#Cc1[c][nH]c(CO)n1 + [H], 5.249
ethynyl: C#Cc1c[nH]c(C#C)n1, C#Cc1[c][nH]c(C#C)n1 + [H], 5.251
methylthio: C#Cc1c[nH]c(SC)n1, C#Cc1[c][nH]c(SC)n1 + [H], 5.253
bromo: C#Cc1c[nH]c(Br)n1, C#Cc1[c][nH]c(Br)n1 + [H], 5.258
cyano: C#Cc1c[nH]c(C#N)n1, C#Cc1[c][nH]c(C#N)n1 + [H], 5.276
trifluoromethyl: C#Cc1c[nH]c(C(F)(F)F)n1, C#Cc1[c][nH]c(C(F)(F)F)n1 + [H], 5.281

**Condensation of the acid with methylamine with CN**

substituent: molecule, product, reaction enthalpy (eV)
ethynyl: C#CCC(=O)O, C#CCC(=O)NC + O, -0.428
propynyl: CC#CCC(=O)O, CC#CCC(=O)NC + O, -0.418
mercapto: O=C(O)CS, CNC(=O)CS + O, -0.391
4-pyridyl: O=C(O)Cc1ccncc1, CNC(=O)Cc1ccncc1 + O, -0.348
2-hydroxyethyl: O=C(O)CCCO, CNC(=O)CCCO + O, -0.307
chloromethyl: O=C(O)CCCl, CNC(=O)CCCl + O, -0.307
carboxymethyl: O=C(O)CCC(=O)O, CNC(=O)CCC(=O)O + O, -0.297
propargyl: C#CCCC(=O)O, C#CCCC(=O)NC + O, -0.270